**Geometry and vibrations (computed, gas phase, Å, at the energy minimum)**

**NCOC(=O)/C=C\Br, C4H6BrNO2**

Frequencies (harmonic, cm-1): 24, 76, 99, 137, 176, 315, 337, 397, 420, 523, 632, 674, 785, 824, 825, 935, 941, 963, 977, 1184, 1204, 1241, 1262, 1372, 1389, 1425, 1518, 1657, 1681, 1777, 3096, 3155, 3192, 3221, 3539, 3629
Zero-point energy: 65.2 kcal/mol
Entropy at 298.15 K (vibrations below 60 cm^-1 counted as 60): 399.9 J/(mol K)
Rotational constants (GHz): 5.897, 0.486, 0.452

14
NCOC(=O)/C=C\Br
H 0.6425 1.8639 -2.5723
O -0.3441 -1.6318 0.0069
C -1.3369 -0.6022 2.6333
C 0.7844 0.0577 -1.6784
Br -1.7485 -2.4233 2.6558
H -0.5725 1.1291 1.8012
C -0.7349 0.0707 1.6521
H 1.5376 -0.7053 -1.5041
N 1.3312 1.1485 -2.3937
H -1.6447 -0.1005 3.5373
H -0.0488 -0.3806 -2.2199
O 0.2861 0.4936 -0.3769
H 2.1113 1.5635 -1.9069
C -0.2628 -0.4834 0.3656

**C=C(CO/C=C/CC)Cc1ccccc1, C14H18O**

Frequencies (harmonic, cm-1): 17, 23, 43, 70, 86, 109, 113, 149, 191, 230, 261, 296, 332, 349, 404, 410, 430, 440, 501, 516, 618, 629, 652, 711, 719, 760, 784, 818, 843, 860, 878, 924, 930, 934, 942, 960, 988, 998, 1004, 1005, 1019, 1046, 1050, 1056, 1096, 1099, 1161, 1171, 1191, 1198, 1224, 1229, 1261, 1289, 1310, 1323, 1327, 1341, 1357, 1363, 1383, 1404, 1413, 1461, 1482, 1490, 1492, 1505, 1509, 1513, 1532, 1633, 1652, 1706, 1709, 3005, 3027, 3035, 3050, 3060, 3068, 3100, 3111, 3116, 3143, 3168, 3175, 3179, 3185, 3186, 3194, 3206, 3232
Zero-point energy: 178.9 kcal/mol
Entropy at 298.15 K (vibrations below 60 cm^-1 counted as 60): 520.8 J/(mol K)
Rotational constants (GHz): 0.725, 0.371, 0.273

33
C=C(CO/C=C/CC)Cc1ccccc1
C 1.1739 2.0667 -2.2467
C 0.5344 -0.5527 -2.9021
C 0.1546 0.4823 -3.7486
H -3.7162 -3.8185 1.2750
C 1.3550 1.8009 0.9763
H 0.7814 3.2869 2.3570
C 0.4757 1.7952 -3.4172
H -1.5711 -3.3886 2.5050
C 1.5668 1.0345 -1.3946
H 3.0403 2.1233 -0.2808
H -1.8984 -0.4328 1.6865
H 2.8183 0.4508 0.2302
H 0.2876 -1.5751 -3.1520
H 0.1848 2.6054 -4.0712
C 1.4624 2.9891 1.5716
H 0.4875 -2.3165 2.1553
H -3.7361 -2.1431 0.7269
C -1.3785 -1.3522 1.9232
H -0.3231 1.2306 2.1864
H -2.4651 -3.2282 0.1747
H -2.8624 -2.3539 3.0772
C -2.2185 -2.5578 2.2183
C 0.2500 0.8571 1.3343
C -3.0861 -2.9641 1.0300
H 2.2342 3.6908 1.2865
C 1.2364 -0.2765 -1.7325
O 0.8311 -0.4010 1.6537
C 2.2953 1.3457 -0.1096
H -0.3864 0.2689 -4.6597
H 1.5268 -1.0821 -1.0705
H -0.4285 0.7290 0.4840
H 1.4184 3.0896 -1.9884
C -0.0444 -1.4035 1.9215

**CSc1cc([N+](=O)[O-])c(C(F)F)cc1CNC1CCCCC1, C15H20F2N2O2S**

Frequencies (harmonic, cm-1): 16, 24, 28, 40, 45, 88, 93, 111, 120, 146, 164, 181, 196, 220, 226, 248, 259, 275, 282, 333, 343, 364, 391, 397, 422, 429, 452, 462, 476, 515, 539, 566, 625, 631, 678, 712, 728, 739, 753, 787, 798, 803, 822, 862, 872, 902, 909, 909, 933, 945, 956, 970, 990, 1003, 1017, 1055, 1062, 1082, 1103, 1107, 1108, 1133, 1148, 1172, 1179, 1206, 1217, 1258, 1266, 1282, 1290, 1297, 1304, 1329, 1340, 1345, 1357, 1362, 1374, 1384, 1386, 1388, 1390, 1399, 1405, 1412, 1437, 1474, 1476, 1486, 1492, 1492, 1496, 1498, 1509, 1512, 1518, 1586, 1608, 1660, 2906, 2973, 3016, 3018, 3020, 3025, 3029, 3046, 3053, 3062, 3078, 3080, 3083, 3092, 3139, 3146, 3164, 3206, 3244, 3537
Zero-point energy: 214.6 kcal/mol
Entropy at 298.15 K (vibrations below 60 cm^-1 counted as 60): 633.3 J/(mol K)
Rotational constants (GHz): 0.337, 0.164, 0.131

42
CSc1cc([N+](=O)[O-])c(C(F)F)cc1CNC1CCCCC1
N 3.3900 -2.1237 2.5059
H 0.0371 1.8905 -3.8901
C -2.0392 2.0739 -2.0593
O 4.3408 -1.3599 2.4546
C -1.7216 0.0846 1.1087
H -2.1473 0.4753 2.0366
F 0.0902 -4.4710 0.9653
H -2.2883 2.7138 -4.1020
F 2.1947 -4.1492 0.4969
O 3.4472 -3.2828 2.8919
H 0.4870 -0.5222 -3.5509
H -0.2169 -0.7267 -1.1872
C 2.0754 -1.6046 2.1050
H 2.6845 2.4984 2.7748
C -0.4631 -0.0923 -3.2322
S 0.3981 2.0747 2.0704
H -0.8228 0.9448 -5.0949
N -1.6657 1.1833 0.1581
C 1.0656 -2.4508 1.6520
H -2.9900 2.4981 -1.7247
C -0.1433 -1.8486 1.3201
H 1.4796 3.5507 3.5220
H -2.3693 -0.7336 0.7672
C -0.3638 -0.4806 1.4370
C -0.4231 0.1939 -1.7336
H -1.2325 -0.8432 -3.4365
C 1.2434 -3.9340 1.4434
C -0.7738 1.1692 -4.0287
H -2.9062 1.1052 -3.7728
C 1.6997 2.5251 3.2343
H 1.5226 -4.4777 2.3381
H 0.3875 0.8917 -1.5031
H -0.9444 -2.4725 0.9508
H -2.4073 1.8384 0.3638
H 1.6771 1.8933 4.1193
C -1.7302 0.8181 -1.2541
C 1.9000 -0.2362 2.2197
C 0.6749 0.3458 1.8997
C -2.0825 1.7921 -3.5565
H -2.5394 0.0870 -1.4284
H -1.2616 2.8124 -1.8433
H 2.7369 0.3494 2.5625

**CN1C[C@H](C(C)(C)C)CC1=O, C9H17NO**

Frequencies (harmonic, cm-1): 60, 64, 131, 141, 176, 192, 232, 265, 272, 282, 307, 316, 343, 376, 421, 504, 525, 540, 612, 666, 762, 812, 878, 927, 949, 951, 960, 1005, 1020, 1033, 1041, 1081, 1114, 1157, 1164, 1187, 1224, 1255, 1263, 1279, 1289, 1316, 1333, 1360, 1389, 1402, 1406, 1432, 1442, 1467, 1475, 1489, 1492, 1493, 1505, 1513, 1515, 1523, 1525, 1548, 1767, 3004, 3022, 3023, 3024, 3027, 3037, 3064, 3069, 3086, 3099, 3102, 3104, 3106, 3110, 3116, 3133, 3150
Zero-point energy: 157.9 kcal/mol
Entropy at 298.15 K (vibrations below 60 cm^-1 counted as 60): 450.1 J/(mol K)
Rotational constants (GHz): 2.079, 0.689, 0.593

28
CN1C[C@H](C(C)(C)C)CC1=O
C 1.0094 -2.1223 0.7322
H 1.9084 -2.5378 1.1886
H 3.3190 -1.1899 -0.3592
H -1.7881 -1.1147 0.3421
H 0.2243 -2.1186 1.4897
H 1.9450 1.1920 1.0330
C 0.0184 -0.2058 -0.5141
H -3.4619 1.4020 1.1672
C 1.7079 0.1810 1.3630
H 2.6056 -0.2299 1.8263
H 0.6865 1.8851 -0.5201
H 2.1487 -1.4137 -1.6624
H -1.0486 0.1007 1.3876
O -1.7799 2.6901 -1.6500
C 0.0879 1.1981 -1.1207
H 2.6612 0.2127 -1.2015
H -3.7691 1.9743 -0.4862
C -3.4109 1.1384 0.1084
C -1.3418 1.7042 -1.0888
N -2.0553 0.8641 -0.2896
H 0.4734 1.2248 -2.1362
C 1.2807 -0.7149 0.2006
C 2.4189 -0.7785 -0.8171
H 0.9417 0.2454 2.1352
H -4.0440 0.2683 -0.0655
H -0.1808 -0.9041 -1.3326
H 0.7009 -2.7896 -0.0745
C -1.2574 -0.1616 0.3446

**CSc1ccc2ccc(OC(C)=O)cc2n1, C12H11NO2S**

Frequencies (harmonic, cm-1): 30, 52, 64, 86, 89, 102, 142, 167, 167, 266, 278, 290, 314, 362, 388, 426, 468, 481, 508, 589, 603, 627, 632, 661, 681, 748, 772, 785, 789, 808, 848, 888, 922, 957, 966, 983, 985, 990, 997, 1029, 1071, 1114, 1155, 1170, 1188, 1228, 1251, 1271, 1311, 1356, 1373, 1408, 1412, 1458, 1463, 1472, 1481, 1482, 1487, 1545, 1604, 1643, 1672, 1822, 3061, 3068, 3143, 3161, 3164, 3181, 3184, 3184, 3202, 3217, 3222
Zero-point energy: 128.9 kcal/mol
Entropy at 298.15 K (vibrations below 60 cm^-1 counted as 60): 516.9 J/(mol K)
Rotational constants (GHz): 1.138, 0.224, 0.193

27
CSc1ccc2ccc(OC(C)=O)cc2n1
C 0.5114 -0.2820 2.9831
C 1.9278 -4.2807 0.1176
H 0.3488 0.2661 3.9017
H -1.6971 2.1204 -4.4038
C -0.6330 2.1687 0.4088
H -0.5103 2.2013 2.5358
H 0.2858 -0.4400 -1.5860
C -0.4037 1.3990 -0.7466
C 0.4217 -0.4309 0.5685
H 0.9352 -4.2351 -0.3191
H 2.5908 -3.6067 -0.4157
S 1.8621 -3.8457 1.8579
C 1.0165 -1.5465 3.0026
H 2.3110 -5.2974 0.0792
O -2.8094 2.2852 -1.5494
H 1.2702 -2.0453 3.9272
C 0.1107 0.1333 -0.6878
H -1.1598 3.6851 -3.8138
N 0.9331 -1.6990 0.5933
C 0.1924 0.3242 1.7412
C -0.3373 1.6293 1.6340
C -1.8838 2.3674 -2.3054
C 1.2103 -2.2197 1.7615
H -1.0449 3.1619 0.3174
C -1.9212 2.9175 -3.6977
H -2.9059 3.3236 -3.8976
O -0.6215 1.9460 -2.0070

**c1cncc(O[C@]23CCCCO[C@H]2CCCN3)c1, C14H20N2O2**

Frequencies (harmonic, cm-1): 19, 57, 82, 105, 141, 146, 203, 221, 265, 270, 308, 322, 336, 355, 385, 420, 425, 441, 499, 504, 525, 557, 587, 611, 635, 668, 724, 767, 778, 809, 821, 828, 857, 870, 889, 902, 933, 936, 957, 961, 963, 998, 1004, 1015, 1037, 1045, 1066, 1075, 1090, 1113, 1116, 1129, 1148, 1158, 1178, 1191, 1211, 1224, 1244, 1248, 1255, 1274, 1300, 1308, 1317, 1328, 1355, 1371, 1373, 1378, 1388, 1397, 1400, 1404, 1407, 1423, 1458, 1477, 1479, 1486, 1490, 1500, 1501, 1502, 1509, 1512, 1617, 1631, 3000, 3026, 3034, 3038, 3042, 3045, 3048, 3053, 3072, 3082, 3085, 3097, 3097, 3100, 3102, 3173, 3179, 3201, 3236, 3521
Zero-point energy: 207.9 kcal/mol
Entropy at 298.15 K (vibrations below 60 cm^-1 counted as 60): 507.3 J/(mol K)
Rotational constants (GHz): 0.745, 0.301, 0.254

38
c1cncc(O[C@]23CCCCO[C@H]2CCCN3)c1
C -1.7350 -0.9204 -2.4211
H -0.7315 0.9853 -2.4763
H -0.0677 -3.6151 0.9988
C 2.8236 1.7128 -0.5671
C 1.4126 3.9489 -0.0136
C 1.4389 1.6034 -0.4064
H -0.6251 -2.7705 -2.1752
H -2.6454 -1.3440 -1.9912
H 3.3498 4.8790 -0.1111
H 1.2851 -1.3849 1.8496
N 3.4926 2.8566 -0.4694
C 2.7871 3.9589 -0.1915
C -0.9353 -3.0280 1.3203
H -2.2409 0.3496 -0.0615
H -1.5135 -1.8361 3.0001
N -1.4074 0.6719 -0.5388
H 0.8887 4.8685 0.2045
H 0.6316 -2.0256 -0.1682
H 0.2269 1.0182 1.7265
H -2.4703 1.1151 -2.2613
O 0.9406 0.3465 -0.5941
H -1.7465 -3.7219 1.5365
H -0.1564 -2.9114 3.2913
H -1.3111 0.2076 1.8513
H -1.8238 -0.9820 -3.5066
C 0.7091 2.7532 -0.1268
O -1.3821 -2.2315 0.2332
H -0.3616 2.7052 -0.0138
C -0.5240 -1.7101 -1.9438
C -0.3225 -1.5698 -0.4428
C 0.3584 -1.0505 2.3228
C -0.2915 -0.0941 -0.0064
H 3.3927 0.8187 -0.7892
H 0.3729 -1.3412 -2.4444
C -0.2808 0.0777 1.5147
C -0.5907 -2.2238 2.5614
C -1.5939 0.5302 -1.9847
H 0.6462 -0.6465 3.2941